# Calculated vibrations (gas phase, harmonic)

## OCc1ccc(Oc2ccccc2)s1, C11H10O2S

Harmonic vibrations (cm^-1): 21, 35, 53, 61, 130, 198, 233, 267, 301, 331, 384, 418, 439, 493, 510, 555, 602, 622, 655, 683, 700, 728, 750, 764, 814, 836, 845, 886, 908, 961, 980, 999, 1017, 1044, 1048, 1060, 1100, 1170, 1179, 1186, 1200, 1218, 1241, 1269, 1325, 1344, 1354, 1383, 1424, 1492, 1511, 1525, 1537, 1604, 1642, 1651, 3026, 3106, 3186, 3194, 3205, 3206, 3211, 3215, 3233, 3830
Zero-point energy: 5.027 eV
Entropy at 298.15 K (vibrations below 60 cm^-1 counted as 60): 469.6 J/(mol K)
Rotational constants (GHz): 1.512, 0.316, 0.292

## Oc1ccc(Br)s1, C4H3BrOS

Harmonic vibrations (cm^-1): 122, 184, 206, 293, 314, 378, 502, 548, 596, 713, 735, 771, 856, 981, 1069, 1133, 1243, 1311, 1410, 1519, 1599, 3213, 3236, 3835
Zero-point energy: 1.659 eV
Entropy at 298.15 K (vibrations below 60 cm^-1 counted as 60): 355.3 J/(mol K)
Rotational constants (GHz): 5.097, 0.750, 0.654